# Isomers, computed (isolated molecules, 298.15 K)

## C14H26N2OS (±0.8 kcal/mol)

| isomer | ΔH relative to the lowest isomer listed (kcal/mol) |
| --- | --- |
| CS[C@]12CCN[C@H]1CCC[C@H]2N(C(C)=O)C(C)C | 0.0 |
| CC[C@]1(C(=O)CC(C)(C)N2CCSC2)CCCN1 | 18.6 |
| CC(C)[C@]1(NN)C[C@@H]2C[C@H]3CCC[C@H]3O[C@H]2CS1 | 21.1 |
| CN1CCC[C@H]1O[C@H]1SC[C@@H]2CNCCCC[C@@H]21 | 25.3 |
| CN[C@H]1NCCCC[C@H]2SCC[C@H]3[C@@H](C)CO[C@@]123 | 25.6 |

## C14H20BrF2N3O2 (±0.3 kcal/mol)

| isomer | ΔH relative to the lowest isomer listed (kcal/mol) |
| --- | --- |
| CC(C)[C@H](C(=O)c1n[nH]cc1NC(=O)CBr)[C@@H](C)CC(F)F | 0.0 |
| CC(C)[C@H](C(=O)c1n[nH]cc1NC(=O)CBr)[C@H](C)CC(F)F | 1.5 |

## C8H11N3O2 (±0.6 kcal/mol)

| isomer | ΔH relative to the lowest isomer listed (kcal/mol) |
| --- | --- |
| O=C(CCCO)Nc1ccncn1 | 0.0 |
| CNc1cnc(C(=O)OC)cc1N | 7.2 |
| COc1cncc(/C=N/O)c1CN | 62.8 |

## C7H9FN4O (±0.6 kcal/mol)

| isomer | ΔH relative to the lowest isomer listed (kcal/mol) |
| --- | --- |
| CN(C)c1cc(F)c(C(N)=O)nn1 | 0.0 |
| CN(CN)c1cnc(F)c(C=O)n1 | 2.3 |
| CNc1c(F)cnc(NN)c1C=O | 9.6 |

## C11H8F5N (±0.3 kcal/mol)

| isomer | ΔH relative to the lowest isomer listed (kcal/mol) |
| --- | --- |
| FC(F)/C=C/C=N/c1ccc(C(F)(F)F)cc1 | 0.0 |
| FC(F)/C=C/C=N\c1ccc(C(F)(F)F)cc1 | 1.4 |
| FC(F)/C=C\C=N\c1ccc(C(F)(F)F)cc1 | 1.6 |
| FC(F)/C=C\C=N/c1ccc(C(F)(F)F)cc1 | 4.0 |

## C10H19NO2S (±0.2 kcal/mol)

| isomer | ΔH relative to the lowest isomer listed (kcal/mol) |
| --- | --- |
| CS(=O)(=O)[C@H]1CC[C@H]2CC[C@@H](N)C[C@@H]21 | 0.0 |
| CS(=O)(=O)[C@H]1CC[C@@H]2CC[C@@H](N)C[C@H]21 | 1.4 |
| CS(=O)(=O)[C@H]1CC[C@@H]2CC[C@H](N)C[C@H]21 | 1.5 |
| CS(=O)(=O)[C@H]1CC[C@H]2CC[C@H](N)C[C@H]21 | 2.3 |

## C17H20N4 (±0.3 kcal/mol)

| isomer | ΔH relative to the lowest isomer listed (kcal/mol) |
| --- | --- |
| C(=N\C1CCCCC1)/c1nc2c(c3ncncc13)CCC2 | 0.0 |
| C(=N/C1CCCCC1)/c1nc2c(c3ncncc13)CCC2 | 6.3 |

## C9H11NO2S (±0.2 kcal/mol)

| isomer | ΔH relative to the lowest isomer listed (kcal/mol) |
| --- | --- |
| CS(=O)(=O)[C@H]1C[C@@H]1c1ccncc1 | 0.0 |
| CS(=O)(=O)[C@H]1C[C@H]1c1ccncc1 | 1.6 |